A relaxed molecule, calculated positions (pm). Atoms in the order of the SMILES, hydrogens last

## COC(=O)c1ncccc1-c1ccco1

24
COC(=O)c1ncccc1-c1ccco1
C 125.3 340.1 63.1
O 23.4 247.4 23.5
C 66.8 147.5 -53.2
O 181.7 131.5 -85.9
C -46.8 59.1 -96.2
N -126.5 115.9 -186.8
C -230.0 45.1 -231.9
C -259.1 -83.0 -187.0
C -176.1 -140.8 -92.5
C -65.1 -70.2 -45.3
C 21.9 -130.9 54.7
C 153.5 -119.3 88.2
C 176.4 -212.7 194.1
C 57.9 -274.1 216.6
O -37.5 -226.2 132.9
H 169.1 387.0 -24.5
H 75.0 413.4 125.0
H 203.0 288.8 119.3
H -292.0 93.7 -305.9
H -344.9 -136.0 -225.5
H -195.7 -240.1 -54.8
H 225.2 -54.8 41.0
H 269.0 -231.5 245.5
H 25.8 -349.8 285.7